**Computed vibrations (gas phase, harmonic)**

**OCc1csc(CNC/C=N/O)n1, C7H11N3O2S**

Vibrational wavenumbers, cm⁻¹: 12, 22, 53, 69, 82, 130, 167, 213, 241, 280, 327, 338, 377, 399, 411, 429, 478, 530, 565, 594, 618, 722, 752, 784, 820, 870, 894, 927, 966, 973, 999, 1000, 1071, 1083, 1126, 1147, 1164, 1181, 1213, 1259, 1274, 1305, 1357, 1364, 1378, 1385, 1426, 1444, 1478, 1497, 1509, 1515, 1518, 1576, 1705, 3008, 3017, 3058, 3086, 3105, 3117, 3132, 3256, 3538, 3814, 3845
Zero-point energy: 496.4 kJ/mol
Entropy at 298.15 K (vibrations below 60 cm^-1 counted as 60): 491.6 J/(mol K)
Rotational constants (GHz): 1.146, 0.369, 0.330

**C=C[C@H](CC(=O)O)C[C@H](C=C)N(C)C, C11H19NO2**

Vibrational wavenumbers, cm⁻¹: 27, 60, 70, 93, 111, 121, 132, 152, 202, 208, 237, 244, 271, 301, 333, 351, 388, 421, 437, 453, 472, 484, 595, 627, 685, 727, 744, 816, 872, 896, 919, 933, 940, 948, 958, 1012, 1015, 1018, 1037, 1046, 1065, 1090, 1104, 1122, 1139, 1173, 1188, 1209, 1239, 1257, 1285, 1292, 1318, 1319, 1322, 1336, 1344, 1365, 1378, 1398, 1444, 1463, 1465, 1475, 1484, 1487, 1496, 1501, 1514, 1516, 1524, 1693, 1694, 1822, 2934, 2978, 2982, 3040, 3048, 3067, 3083, 3096, 3102, 3105, 3127, 3128, 3141, 3147, 3150, 3152, 3160, 3237, 3238
Zero-point energy: 758.4 kJ/mol
Entropy at 298.15 K (vibrations below 60 cm^-1 counted as 60): 520.7 J/(mol K)
Rotational constants (GHz): 0.769, 0.530, 0.436